## Calculated reaction enthalpies from bond strengths (isolated molecules, 298.15 K, bond dissociation enthalpies in kJ/mol, ±2 kJ/mol)

CS(=O)C1NC1CCO + water (O) → OCO + CC1NC1S(C)=O; broken C-C in CS(=O)C1NC1CCO 361.2, O-H in water (O) 496.4; formed C-O in OCO 412.8, C-H in CC1NC1S(C)=O 417.7; ΔH 857.6 - 830.5 = 27.1 kJ/mol